Calculated bond dissociation enthalpy by substituent (gas phase, 298.15 K, ±1.7 kJ/mol):

substituent: molecule, product, bond dissociation enthalpy (kJ/mol)
trimethylsilyl: CC(=S)[Si](C)(C)C, [CH2]C(=S)[Si](C)(C)C + [H], 340
fluoromethyl: CC(=S)CF, [CH2]C(=S)CF + [H], 346
cyanomethyl: CC(=S)CC#N, [CH2]C(=S)CC#N + [H], 347
4-nitrophenyl: CC(=S)c1ccc([N+](=O)[O-])cc1, [CH2]C(=S)c1ccc([N+](=O)[O-])cc1 + [H], 353
4-methylphenyl: CC(=S)c1ccc(C)cc1, [CH2]C(=S)c1ccc(C)cc1 + [H], 357